Enthalpies of isomers, calculated (gas phase, 298.15 K, ±0.9 kJ/mol)

**C7H11NO4**

isomer: enthalpy above the lowest of these (kJ/mol)
- COC(=O)[C@H]1C[C@H](CN)OC1=O: 0.0
- COC(=O)[C@H]1C[C@@H](CN)OC1=O: 1.4

**C12H15Cl**

- ClC[C@H]1CC[C@@H]1Cc1ccccc1: 0.0
- ClC[C@H]1CC[C@H]1Cc1ccccc1: 9.0

**C3H5BrFN**

- FC[C@H]1N[C@@H]1Br: 0.0
- FC[C@H]1N[C@H]1Br: 2.9